Computed electron affinities of radicals (gas phase, 298.15 K, ±0.02 eV)

radical: anion | electron affinity (eV)
[CH2]S(=O)(=O)C1=CCCC1[SiH3]: [CH2-]S(=O)(=O)C1=CCCC1[SiH3] | 2.490